**Bond dissociation enthalpies, calculated (isolated molecules, 298.15 K, some bonds left out, ±0.5 kcal/mol)**

O=C(OCBr)c1cccc(C(F)(F)F)c1:

bond	radicals formed	bond dissociation enthalpy (kcal/mol)
C-Br	[CH2]OC(=O)c1cccc(C(F)(F)F)c1 + [Br] (bromine atom)	67.6
C-O	[O]C(=O)c1cccc(C(F)(F)F)c1 + [CH2]Br	87.3
C-O	O=[C]c1cccc(C(F)(F)F)c1 + [O]CBr	97.1
C-H	O=C(O[CH]Br)c1cccc(C(F)(F)F)c1 + [H] (hydrogen atom)	99.4
C-C	O=[C]OCBr + FC(F)(F)c1c[c]ccc1	108.4
C-C	O=C(OCBr)c1c[c]ccc1 + F[C](F)F	109.9
C-H	O=C(OCBr)c1c[c]cc(C(F)(F)F)c1 + [H] (hydrogen atom)	113.8
C-H	O=C(OCBr)c1[c]ccc(C(F)(F)F)c1 + [H] (hydrogen atom)	114.4
C-H	O=C(OCBr)c1cc[c]c(C(F)(F)F)c1 + [H] (hydrogen atom)	114.5
C-H	O=C(OCBr)c1[c]c(C(F)(F)F)ccc1 + [H] (hydrogen atom)	115.3
C-F	O=C(OCBr)c1cccc([C](F)F)c1 + [F] (fluorine atom)	119.2

ONc1c[nH]cn1:

bond	radicals formed	bond dissociation enthalpy (kcal/mol)
N-O	[OH] (hydroxyl radical) + [NH]c1c[nH]cn1	46.6
O-H	[O]Nc1c[nH]cn1 + [H] (hydrogen atom)	71.5
N-H	O[N]c1c[nH]cn1 + [H] (hydrogen atom)	73.7
N-H	ONC1=C[N]C=N1 + [H] (hydrogen atom)	84.5
C-N	[NH]O + [c]1c[nH]cn1	89.3
C-H	ONc1[c][nH]cn1 + [H] (hydrogen atom)	113.8
C-H	ONc1c[nH][c]n1 + [H] (hydrogen atom)	117.3

O=C(Cc1ccc([N+](=O)[O-])cc1)NO:

bond	radicals formed	bond dissociation enthalpy (kcal/mol)
N-O	[NH]C(=O)Cc1ccc([N+](=O)[O-])cc1 + [OH] (hydroxyl radical)	70.5
C-N	O=C(Cc1cc[c]cc1)NO + O=[N+][O-]	72.7
O-H	[O]NC(=O)Cc1ccc([N+](=O)[O-])cc1 + [H] (hydrogen atom)	78.2
C-N	O=[C]Cc1ccc([N+](=O)[O-])cc1 + [NH]O	78.5
C-H	O=C([CH]c1ccc([N+](=O)[O-])cc1)NO + [H] (hydrogen atom)	84.7
N-H	O=C(Cc1ccc([N+](=O)[O-])cc1)[N]O + [H] (hydrogen atom)	85.6
C-C	[CH2]C(=O)NO + O=[N+]([O-])c1cc[c]cc1	98.8
C-H	O=C(Cc1[c]cc([N+](=O)[O-])cc1)NO + [H] (hydrogen atom)	113.6
C-H	O=C(Cc1c[c]c([N+](=O)[O-])cc1)NO + [H] (hydrogen atom)	115.8

c1csc(-c2ccno2)c1:

bond	radicals formed	bond dissociation enthalpy (kcal/mol)
C-H	[c]1csc(-c2ccno2)c1 + [H] (hydrogen atom)	115.9
C-H	[c]1ccsc1-c1ccno1 + [H] (hydrogen atom)	116.2
C-H	[c]1cc(-c2cccs2)on1 + [H] (hydrogen atom)	117.0
C-H	[c]1ccc(-c2ccno2)s1 + [H] (hydrogen atom)	118.0
C-H	[c]1cnoc1-c1cccs1 + [H] (hydrogen atom)	121.6
C-C	[c]1cccs1 + [c]1ccno1	130.7